# Bond dissociation enthalpies, computed (isolated molecules, 298.15 K, some bonds left out, ±0.5 kcal/mol)

## COCCC#CCF

bond,radicals formed,bond dissociation enthalpy (kcal/mol)
C-C,[CH2]COC + [C]#CCF,126.4
C-C,[C]#CCCOC + [CH2]F,123.0
C-F,[CH2]C#CCCOC + [F],97.9
C-H,[CH2]OCCC#CCF + [H],96.6
C-H,CO[CH]CC#CCF + [H],96.1
C-H,COC[CH]C#CCF + [H],90.1
C-H,COCCC#C[CH]F + [H],88.9
C-O,C[O] + [CH2]CC#CCF,86.7
C-O,[CH3] + [O]CCC#CCF,83.8
C-C,[CH2]OC + [CH2]C#CCF,75.7

## O=CCCC(=O)Oc1ccccc1

bond,radicals formed,bond dissociation enthalpy (kcal/mol)
C-H,O=CCCC(=O)Oc1[c]cccc1 + [H],114.3
C-H,O=CCCC(=O)Oc1cc[c]cc1 + [H],113.3
C-H,O=CCCC(=O)Oc1c[c]ccc1 + [H],112.9
C-O,[O]C(=O)CCC=O + [c]1ccccc1,101.7
C-H,O=CC[CH]C(=O)Oc1ccccc1 + [H],95.8
C-H,O=C[CH]CC(=O)Oc1ccccc1 + [H],92.6
C-H,O=[C]CCC(=O)Oc1ccccc1 + [H],90.4
C-C,[CH]=O + [CH2]CC(=O)Oc1ccccc1,85.0
C-C,[CH2]C=O + [CH2]C(=O)Oc1ccccc1,80.8
C-O,O=[C]CCC=O + [O]c1ccccc1,77.6

## CC1CCSC1P(C)C

bond,radicals formed,bond dissociation enthalpy (kcal/mol)
C-H,[CH2]C1CCSC1P(C)C + [H],102.0
C-H,CC1[CH]CSC1P(C)C + [H],99.4
C-H,[CH2]P(C)C1SCCC1C + [H],97.8
C-H,C[C]1CCSC1P(C)C + [H],95.7
C-H,CC1C[CH]SC1P(C)C + [H],91.8
C-C,[CH3] + CP(C)C1[CH]CCS1,87.6
C-H,CC1CCS[C]1P(C)C + [H],87.5
C-P,C[P]C1SCCC1C + [CH3],74.1
C-P,CC1[CH]SCC1 + C[P]C,65.1

## Clc1nnsc1Cl

bond,radicals formed,bond dissociation enthalpy (kcal/mol)
C-Cl,[Cl] + Clc1[c]nns1,98.2
C-Cl,Clc1[c]snn1 + [Cl],97.4

## CS(=O)(=O)CCCCCCl

bond,radicals formed,bond dissociation enthalpy (kcal/mol)
C-H,[CH2]S(=O)(=O)CCCCCCl + [H],104.3
C-H,CS(=O)(=O)[CH]CCCCCl + [H],99.7
C-H,CS(=O)(=O)CC[CH]CCCl + [H],99.6
C-H,CS(=O)(=O)C[CH]CCCCl + [H],97.9
C-H,CS(=O)(=O)CCC[CH]CCl + [H],97.6
C-H,CS(=O)(=O)CCCC[CH]Cl + [H],97.4
C-C,[CH2]S(C)(=O)=O + [CH2]CCCCl,92.3
C-C,[CH2]CCS(C)(=O)=O + [CH2]CCl,89.2
C-C,[CH2]CCCS(C)(=O)=O + [CH2]Cl,88.6
C-C,[CH2]CS(C)(=O)=O + [CH2]CCCl,88.5
C-Cl,[CH2]CCCCS(C)(=O)=O + [Cl],85.0
C-S,C[S](=O)=O + [CH2]CCCCCl,72.1
C-S,[CH3] + O=[S](=O)CCCCCCl,71.3

## C1CCC2CCCSC2NC1

bond,radicals formed,bond dissociation enthalpy (kcal/mol)
C-H,[CH]1CCSC2NCCCCC12 + [H],98.8
C-H,[CH]1CSC2NCCCCC2C1 + [H],97.5
C-H,[CH]1CCNC2SCCCC2C1 + [H],97.4
C-H,[CH]1CCC2CCCSC2NC1 + [H],97.0
C-H,[CH]1CCCNC2SCCCC12 + [H],96.5
C-H,C1CC[C]2CCCSC2NC1 + [H],95.3
N-H,C1CCC2CCCSC2[N]C1 + [H],94.6
C-H,[CH]1CCC2CCCCNC2S1 + [H],93.5
C-H,[CH]1CCCC2CCCSC2N1 + [H],91.3
C-H,C1CCC2CCCS[C]2NC1 + [H],86.4